Calculated bond lengths and angles (isolated molecules, atoms numbered as in the SMILES, hydrogens last):

**C[S@](=O)[C@@H]1C(=O)OC[C@@H]1c1ccc(C#N)cc1**

bond: length (Å)
C1-S2: 1.791
S2=O3: 1.483
S2-C4: 1.818
C4-C5: 1.520
C5=O6: 1.196
C5-O7: 1.351
O7-C8: 1.441
C8-C9: 1.530
C9-C10: 1.513
C10:C11: 1.397
C11:C12: 1.387
C12:C13: 1.395
C13-C14: 1.435
C14#N15: 1.158
C13:C16: 1.395
C16:C17: 1.386
C9-C4: 1.537
C17:C10: 1.396

angle: value (degrees)
C1-S2-O3: 106.9
C1-S2-C4: 96.4
O3-S2-C4: 103.9
S2-C4-C5: 115.7
S2-C4-C9: 113.0
C5-C4-C9: 103.1
C4-C5-O6: 128.6
C4-C5-O7: 108.7
O6-C5-O7: 122.8
C5-O7-C8: 110.3
O7-C8-C9: 105.8
C8-C9-C10: 113.4
C8-C9-C4: 99.4
C10-C9-C4: 113.3

**CP(C)[C@H](C=O)CCl**

bond: length (Å)
C1-P2: 1.841
P2-C3: 1.830
P2-C4: 1.879
C4-C5: 1.497
C5=O6: 1.208
C4-C7: 1.513
C7-Cl8: 1.791

angle: value (degrees)
C1-P2-C3: 99.3
C1-P2-C4: 101.8
C3-P2-C4: 99.7
P2-C4-C5: 110.9
P2-C4-C7: 108.7
C5-C4-C7: 112.0
C4-C5-O6: 124.3
C4-C7-Cl8: 111.1